Calculated bond lengths and angles of CC[C@]1(SC)CCC[C@H]2CCCC[C@@H]2N1 (gas phase, atoms numbered as in the SMILES, hydrogens last)

bond,length (Å)
C1-C2,1.520
C2-C3,1.534
C3-S4,1.860
S4-C5,1.799
C3-C6,1.534
C6-C7,1.529
C7-C8,1.527
C8-C9,1.528
C9-C10,1.529
C10-C11,1.522
C11-C12,1.523
C12-C13,1.522
C13-C14,1.526
C14-N15,1.462
N15-C3,1.442
C14-C9,1.532
C1-H16,1.088
C1-H17,1.089
C1-H18,1.089
C2-H19,1.092
C2-H20,1.094
C5-H21,1.088
C5-H22,1.090
C5-H23,1.089
C6-H24,1.089
C6-H25,1.094
C7-H26,1.092
C7-H27,1.091
C8-H28,1.093
C8-H29,1.096
C9-H30,1.097
C10-H31,1.096
C10-H32,1.093
C11-H33,1.094
C11-H34,1.091
C12-H35,1.094
C12-H36,1.091
C13-H37,1.096
C13-H38,1.093
C14-H39,1.099
N15-H40,1.011

angle,value (degrees)
C1-C2-C3,117.0
C2-C3-S4,111.3
C2-C3-C6,112.0
C2-C3-N15,106.0
S4-C3-C6,103.6
S4-C3-N15,113.5
C6-C3-N15,110.5
C3-S4-C5,101.2
C3-C6-C7,114.2
C6-C7-C8,112.8
C7-C8-C9,117.3
C8-C9-C10,109.0
C8-C9-C14,113.7
C10-C9-C14,111.0